Bonds broken and formed (computed, isolated molecules, 298.15 K, bond dissociation enthalpies in kcal/mol, ±0.5 kcal/mol)

COCC(=O)c1cccc(C)c1 + O -> Cc1cccc(C(=O)CO)c1 + CO
Broken: C-O in COCC(=O)c1cccc(C)c1 77.7, O-H in O 118.6
Formed: C-O in Cc1cccc(C(=O)CO)c1 90.8, O-H in CO 104.7
ΔH = 196.3 - 195.5 = 0.8 kcal/mol

COC(CCF)CC(C)C + F -> FCCF + COCCC(C)C
Broken: C-C in COC(CCF)CC(C)C 86.0, F-H in F 136.3
Formed: C-F in FCCF 112.1, C-H in COCCC(C)C 94.7
ΔH = 222.3 - 206.8 = 15.5 kcal/mol

CC1CCCC(CN)N1 + O -> NO + CC1CCCC(C)N1
Broken: N-C in CC1CCCC(CN)N1 87.4, O-H in O 118.6
Formed: N-O in NO 63.6, C-H in CC1CCCC(C)N1 102.1
ΔH = 206.0 - 165.7 = 40.3 kcal/mol

CS(=O)(=O)COCOCCc1ccccc1 + ClCl -> Clc1ccccc1 + CS(=O)(=O)COCOCCCl
Broken: C-C in CS(=O)(=O)COCOCCc1ccccc1 104.2, Cl-Cl in ClCl 57.8
Formed: C-Cl in Clc1ccccc1 96.9, C-Cl in CS(=O)(=O)COCOCCCl 84.5
ΔH = 162.0 - 181.4 = -19.4 kcal/mol

COCNS(=O)(=O)CC(F)(F)F + [H][H] -> COC + NS(=O)(=O)CC(F)(F)F
Broken: C-N in COCNS(=O)(=O)CC(F)(F)F 92.2, H-H in [H][H] 104.1
Formed: C-H in COC 96.1, N-H in NS(=O)(=O)CC(F)(F)F 107.6
ΔH = 196.3 - 203.7 = -7.4 kcal/mol